# Calculated conformers (gas phase, atoms numbered as in the SMILES, hydrogens last, ±0.1 kcal/mol)

## C[C@@H](NC(F)(F)F)[C@@H](Cl)[C@H]1OCS[C@H]1C(F)(F)F

conformer: shape | energy above the lowest (kcal/mol)
1: C1-C2-N3-C4 -152°; C2-N3-C4-F5 -59°; C1-C2-C8-Cl9 -66°; C2-C8-C10-O11 49°; S13-C14-C15-F16 68° | 0.00
2: C1-C2-N3-C4 -85°; C2-N3-C4-F5 177°; C1-C2-C8-Cl9 -65°; C2-C8-C10-O11 49°; S13-C14-C15-F16 67° | 0.28
3: C1-C2-N3-C4 -94°; C2-N3-C4-F5 174°; C1-C2-C8-Cl9 151°; C2-C8-C10-O11 48°; S13-C14-C15-F16 68° | 1.34
4: C1-C2-N3-C4 -54°; C2-N3-C4-F5 -162°; C1-C2-C8-Cl9 167°; C2-C8-C10-O11 57°; S13-C14-C15-F16 66° | 2.29
5: C1-C2-N3-C4 46°; C2-N3-C4-F5 164°; C1-C2-C8-Cl9 45°; C2-C8-C10-O11 52°; S13-C14-C15-F16 -172°; hydrogen bond N3-H···O11 1.99 Å | 3.16

## C[C@@H](NC(F)(F)F)[C@H](Cl)[C@@H]1OCS[C@H]1C(F)(F)F

1: C1-C2-N3-C4 -92°; C2-N3-C4-F5 55°; C1-C2-C8-Cl9 71°; C2-C8-C10-O11 -50°; S13-C14-C15-F16 -180° | 0.00
2: C1-C2-N3-C4 -87°; C2-N3-C4-F5 57°; C1-C2-C8-Cl9 -67°; C2-C8-C10-O11 -55°; S13-C14-C15-F16 -179° | 0.04
3: C1-C2-N3-C4 -126°; C2-N3-C4-F5 176°; C1-C2-C8-Cl9 -71°; C2-C8-C10-O11 -55°; S13-C14-C15-F16 60° | 1.69
4: C1-C2-N3-C4 -47°; C2-N3-C4-F5 77°; C1-C2-C8-Cl9 -53°; C2-C8-C10-O11 -41°; S13-C14-C15-F16 60° | 2.67

## C=Cc1ccc(C[C@@H]2C[C@@H]3CN[C@@H](B(O)O)N[C@@H]3C2)cn1

1: C1-C2-C3-C4 -2°; C5-C6-C7-C8 95°; C6-C7-C8-C9 -62°; N12-C13-B14-O15 -30°; C13-B14-O15-H37 -176°; C9 on C10 axial; B14 on C13 axial; C19 on C18 equatorial; hydrogen bond O16-H···N17 2.28 Å | 0.00
2: C1-C2-C3-C4 -179°; C5-C6-C7-C8 -72°; C6-C7-C8-C9 -63°; N12-C13-B14-O15 -25°; C13-B14-O15-H37 180°; hydrogen bond O16-H···N17 2.18 Å | 0.64
3: C1-C2-C3-C4 -180°; C5-C6-C7-C8 -95°; C6-C7-C8-C9 -178°; N12-C13-B14-O15 -25°; C13-B14-O15-H37 -180°; hydrogen bond O16-H···N17 2.19 Å | 0.74
4: C1-C2-C3-C4 179°; C5-C6-C7-C8 92°; C6-C7-C8-C9 -66°; N12-C13-B14-O15 148°; C13-B14-O15-H37 177° | 3.94
5: C1-C2-C3-C4 180°; C5-C6-C7-C8 75°; C6-C7-C8-C9 180°; N12-C13-B14-O15 -113°; C13-B14-O15-H37 179°; C9 on C10 equatorial; B14 on C13 equatorial; C19 on C18 axial | 4.63

## C=Cc1ccc(C[C@@H]2C[C@@H]3CN[C@@H](B(O)O)N[C@H]3C2)cn1

1: C1-C2-C3-C4 179°; C5-C6-C7-C8 88°; C6-C7-C8-C9 65°; N12-C13-B14-O15 161°; C13-B14-O15-H37 178°; C9 on C10 equatorial; B14 on C13 equatorial; C19 on C18 equatorial; hydrogen bond O16-H···N12 2.26 Å | 0.00
2: C1-C2-C3-C4 179°; C5-C6-C7-C8 70°; C6-C7-C8-C9 -174°; N12-C13-B14-O15 147°; C13-B14-O15-H37 -1°; C9 on C10 equatorial; B14 on C13 equatorial; C19 on C18 equatorial; hydrogen bond O15-H···N17 2.26 Å | 0.19
3: C1-C2-C3-C4 179°; C5-C6-C7-C8 102°; C6-C7-C8-C9 -60°; N12-C13-B14-O15 -36°; C13-B14-O15-H37 -178°; C9 on C10 equatorial; B14 on C13 equatorial; C19 on C18 equatorial; hydrogen bond O16-H···N17 2.25 Å | 0.24
4: C1-C2-C3-C4 1°; C5-C6-C7-C8 100°; C6-C7-C8-C9 -60°; N12-C13-B14-O15 7°; C13-B14-O15-H37 5°; C9 on C10 equatorial; B14 on C13 equatorial; C19 on C18 equatorial; hydrogen bond O15-H···N12 2.25 Å | 4.00
5: C1-C2-C3-C4 1°; C5-C6-C7-C8 70°; C6-C7-C8-C9 -175°; N12-C13-B14-O15 149°; C13-B14-O15-H37 -5°; hydrogen bond O15-H···N17 2.22 Å | 5.84

## FCCCc1ccncc1

1: F1-C2-C3-C4 -59°; C2-C3-C4-C5 -62°; C3-C4-C5-C6 -82° | 0.00
2: F1-C2-C3-C4 62°; C2-C3-C4-C5 -180°; C3-C4-C5-C6 86° | 0.51
3: F1-C2-C3-C4 177°; C2-C3-C4-C5 63°; C3-C4-C5-C6 67° | 1.21
4: F1-C2-C3-C4 -180°; C2-C3-C4-C5 180°; C3-C4-C5-C6 -88° | 1.24
5: F1-C2-C3-C4 69°; C2-C3-C4-C5 -70°; C3-C4-C5-C6 107° | 2.45

## CP(C)CC(C)(C)C1(/C=N/[C@@]23CC[C@@H]2CCS3)CCC1

1: C1-P2-C4-C5 100°; P2-C4-C5-C6 177°; C4-C5-C8-C9 40°; C5-C8-C9-N10 104°; C9-N10-C11-C12 141° | 0.00
2: C1-P2-C4-C5 96°; P2-C4-C5-C6 -50°; C4-C5-C8-C9 -169°; C5-C8-C9-N10 -117°; C9-N10-C11-C12 118° | 0.44
3: C1-P2-C4-C5 99°; P2-C4-C5-C6 177°; C4-C5-C8-C9 41°; C5-C8-C9-N10 103°; C9-N10-C11-C12 34° | 1.01
4: C1-P2-C4-C5 97°; P2-C4-C5-C6 -53°; C4-C5-C8-C9 -61°; C5-C8-C9-N10 113°; C9-N10-C11-C12 34° | 1.06
5: C1-P2-C4-C5 -162°; P2-C4-C5-C6 -52°; C4-C5-C8-C9 179°; C5-C8-C9-N10 115°; C9-N10-C11-C12 37° | 1.85